## Enthalpies of homolysis, computed (isolated molecules, 298.15 K, some bonds left out, from a machine-learned potential, ±0.5 kcal/mol)

### CC(C)(C)c1ccc(C=O)nn1

| bond | radicals formed | enthalpy of homolysis (kcal/mol) |
| --- | --- | --- |
| C-H | CC(C)(C)c1c[c]c(C=O)nn1 + hydrogen atom ([H]) | 113.1 |
| C-H | CC(C)(C)c1[c]cc(C=O)nn1 + hydrogen atom ([H]) | 110.5 |
| C-H | [CH2]C(C)(C)c1ccc(C=O)nn1 + hydrogen atom ([H]) | 102.5 |
| C-C | tert-butyl radical (C[C](C)C) + O=Cc1cc[c]nn1 | 98.7 |
| C-C | CC(C)(C)c1cc[c]nn1 + formyl radical ([CH]=O) | 95.5 |
| C-H | CC(C)(C)c1ccc([C]=O)nn1 + hydrogen atom ([H]) | 93.9 |
| C-C | methyl radical ([CH3]) + C[C](C)c1ccc(C=O)nn1 | 80.3 |

### CC(C)(C)c1ccc(CN)nn1

| bond | radicals formed | enthalpy of homolysis (kcal/mol) |
| --- | --- | --- |
| C-H | CC(C)(C)c1c[c]c(CN)nn1 + hydrogen atom ([H]) | 110.9 |
| C-H | CC(C)(C)c1[c]cc(CN)nn1 + hydrogen atom ([H]) | 109.7 |
| C-H | [CH2]C(C)(C)c1ccc(CN)nn1 + hydrogen atom ([H]) | 102.4 |
| N-H | CC(C)(C)c1ccc(C[NH])nn1 + hydrogen atom ([H]) | 99.5 |
| C-C | tert-butyl radical (C[C](C)C) + NCc1cc[c]nn1 | 97.3 |
| C-C | CC(C)(C)c1cc[c]nn1 + [CH2]N | 94.1 |
| C-H | CC(C)(C)c1ccc([CH]N)nn1 + hydrogen atom ([H]) | 81.6 |
| C-N | [CH2]c1ccc(C(C)(C)C)nn1 + amino radical ([NH2]) | 75.4 |

### CC(C)(C)c1ccc(CO)nn1

| bond | radicals formed | enthalpy of homolysis (kcal/mol) |
| --- | --- | --- |
| C-H | CC(C)(C)c1c[c]c(CO)nn1 + hydrogen atom ([H]) | 110.9 |
| C-H | CC(C)(C)c1[c]cc(CO)nn1 + hydrogen atom ([H]) | 110.6 |
| O-H | CC(C)(C)c1ccc(C[O])nn1 + hydrogen atom ([H]) | 106.3 |
| C-H | [CH2]C(C)(C)c1ccc(CO)nn1 + hydrogen atom ([H]) | 102.1 |
| C-C | CC(C)(C)c1cc[c]nn1 + [CH2]O | 99.2 |
| C-C | tert-butyl radical (C[C](C)C) + OCc1cc[c]nn1 | 98.2 |
| C-O | [CH2]c1ccc(C(C)(C)C)nn1 + hydroxyl radical ([OH]) | 84.8 |
| C-H | CC(C)(C)c1ccc([CH]O)nn1 + hydrogen atom ([H]) | 80.3 |
| C-C | methyl radical ([CH3]) + C[C](C)c1ccc(CO)nn1 | 76.4 |

### CC(C)(C)c1ccc(Cc2ccccc2)nn1

| bond | radicals formed | enthalpy of homolysis (kcal/mol) |
| --- | --- | --- |
| C-H | CC(C)(C)c1ccc(Cc2cc[c]cc2)nn1 + hydrogen atom ([H]) | 112.9 |
| C-H | CC(C)(C)c1ccc(Cc2c[c]ccc2)nn1 + hydrogen atom ([H]) | 112.6 |
| C-H | CC(C)(C)c1ccc(Cc2[c]cccc2)nn1 + hydrogen atom ([H]) | 112.5 |
| C-H | CC(C)(C)c1c[c]c(Cc2ccccc2)nn1 + hydrogen atom ([H]) | 110.7 |
| C-H | CC(C)(C)c1[c]cc(Cc2ccccc2)nn1 + hydrogen atom ([H]) | 109.8 |
| C-H | [CH2]C(C)(C)c1ccc(Cc2ccccc2)nn1 + hydrogen atom ([H]) | 102.3 |
| C-C | tert-butyl radical (C[C](C)C) + [c]1ccc(Cc2ccccc2)nn1 | 97.5 |
| C-C | [CH2]c1ccc(C(C)(C)C)nn1 + phenyl radical ([c]1ccccc1) | 92.9 |
| C-C | CC(C)(C)c1cc[c]nn1 + benzyl radical ([CH2]c1ccccc1) | 89.5 |
| C-H | CC(C)(C)c1ccc([CH]c2ccccc2)nn1 + hydrogen atom ([H]) | 82.7 |
| C-C | methyl radical ([CH3]) + C[C](C)c1ccc(Cc2ccccc2)nn1 | 76.4 |